Computed enthalpies of isomers (isolated molecules, 298.15 K)

C6H4F3NO2S (±2 kJ/mol)

{"isomer": "NC(=O)c1ccc(OC(F)(F)F)s1", "delta_h_relative_to_the_lowest_isomer_listed_kj_per_mol": 0.0}
{"isomer": "CC(=O)Oc1nc(C(F)(F)F)cs1", "delta_h_relative_to_the_lowest_isomer_listed_kj_per_mol": 8.7}
{"isomer": "COC(=O)c1nc(C(F)(F)F)cs1", "delta_h_relative_to_the_lowest_isomer_listed_kj_per_mol": 14.1}
{"isomer": "CC(=O)c1csnc1OC(F)(F)F", "delta_h_relative_to_the_lowest_isomer_listed_kj_per_mol": 34.3}
{"isomer": "O/N=C/c1ccsc1OC(F)(F)F", "delta_h_relative_to_the_lowest_isomer_listed_kj_per_mol": 204.9}

C16H25N2OP (±4 kJ/mol)

{"isomer": "C[P@@](CC(N)=O)[C@@H]1CCC[C@H](Nc2ccccc2)CC1", "delta_h_relative_to_the_lowest_isomer_listed_kj_per_mol": 0.0}
{"isomer": "CC(C)c1c(C=O)cc(NN)c2c1CC[C@@H](P(C)C)C2", "delta_h_relative_to_the_lowest_isomer_listed_kj_per_mol": 137.4}

C6H12N2S2 (±0.8 kJ/mol)

{"isomer": "CS[C@@H]1NCC[C@@]2(S)N[C@@H]12", "delta_h_relative_to_the_lowest_isomer_listed_kj_per_mol": 0.0}
{"isomer": "CS[C@@H]1NCC[C@]2(S)N[C@H]12", "delta_h_relative_to_the_lowest_isomer_listed_kj_per_mol": 0.9}